Heats of reaction (calculated, isolated molecules, 298.15 K, from a machine-learned potential, ±0.7 kcal/mol)

reaction: type | heat of reaction (kcal/mol) | Gibbs energy of reaction (kcal/mol)
O=C1NC(=O)C(CCCCl)C1CO ⇌ C=CCC1C(=O)NC(=O)C1CO + Cl: reverse of the addition of hydrogen chloride to the C=C bond | 14.3 | 3.2
C=CCC1(Cl)C(=O)NC(=O)C1CO + Cl ⇌ C=CCC1C(=O)NC(=O)C1CO + ClCl: reverse of the chlorination of a saturated carbon | 26.6 | 25.3
CC(Cl)CC1C(=O)NC(=O)C1CO ⇌ C=CCC1C(=O)NC(=O)C1CO + Cl: reverse of the addition of hydrogen chloride to the C=C bond | 17.4 | 6.3
O=C1NC(=O)C(CCCBr)C1CO ⇌ C=CCC1C(=O)NC(=O)C1CO + Br: reverse of the addition of hydrogen bromide to the C=C bond | 16.5 | 5.2